Tautomers, computed (isolated molecules, 298.15 K, from a machine-learned potential, ±0.5 kcal/mol)

tautomer A: tautomer B | ΔH (A to B) (kcal/mol) | ΔG (A to B) (kcal/mol) | B at equilibrium (%)
COC(=O)C1CC(O)CO1: COC(O)=C1CC(O)CO1 | 28.2 | 26.8 | <1
NCc1cccc(C=CCC(N)=O)c1: N=C(O)CC=Cc1cccc(CN)c1 | 12.5 | 11.1 | <1
NCc1cccc(C=CCC(N)=O)c1: NCc1cccc(C=CC=C(N)O)c1 | 19.0 | 17.3 | <1
CSC1CC(C(C)=O)CO1: C=C(O)C1COC(SC)C1 | 11.3 | 11.7 | <1
CSC1CC(C(C)=O)CO1: CSC1CC(=C(C)O)CO1 | 9.7 | 9.8 | <1
CS(=O)(=O)CNC(=O)C(N)C#N: CS(=O)(=O)CNC(O)=C(N)C#N | 11.9 | 12.2 | <1
CS(=O)(=O)CNC(=O)C(N)C#N: CS(=O)(=O)CNC(O)C(=N)C#N | 22.9 | 22.8 | <1
CS(=O)(=O)CNC(=O)C(N)C#N: CS(=O)(=O)CN=C(O)C(N)C#N | 12.0 | 12.6 | <1
O=Cc1c[nH]c2cc(Cl)ccc12: OC=C1C=Nc2cc(Cl)ccc21 | 15.9 | 15.7 | <1
O=Cc1c[nH]c2cc(Cl)ccc12: O=CC1C=Nc2cc(Cl)ccc21 | 17.1 | 16.6 | <1
CC(=O)Nc1ccc(C(N)=O)[nH]1: C=C(O)N=C1C=CC(C(=N)O)N1 | 47.3 | 48.5 | <1
CC(=O)Nc1ccc(C(N)=O)[nH]1: CC(=O)N=C1CC=C(C(N)=O)N1 | 13.8 | 14.0 | <1
CC(=O)Nc1ccc(C(N)=O)[nH]1: CC(=O)N=C1C=CC(=C(N)O)N1 | 27.4 | 27.6 | <1
CC(=O)Nc1ccc(C(N)=O)[nH]1: CC(=O)N=C1CC=C(C(=N)O)N1 | 26.5 | 27.2 | <1
CS(=O)C(O)CC(=O)CCCO: CS(=O)C(O)CC(O)=CCCO | 10.8 | 9.9 | <1
CS(=O)C(O)CC(=O)CCCO: CS(=O)C(O)C=C(O)CCCO | 7.0 | 7.4 | <1
CC(=O)Oc1ncccc1C: C=C(O)Oc1ncccc1C | 20.7 | 21.8 | <1
CC(=O)NC=[N+]=[N-]: C=C(O)NC=[N+]=[N-] | 22.6 | 22.8 | <1
CC(=O)NC=[N+]=[N-]: CC(O)=NC=[N+]=[N-] | 7.3 | 7.5 | <1
C=CCNC(=O)c1cccc(C2CC2)c1: C=CCN=C(O)c1cccc(C2CC2)c1 | 14.3 | 14.7 | <1
CC(=O)CCCC[Si](C)(C)C: CC(O)=CCCC[Si](C)(C)C | 10.1 | 10.8 | <1
CC(=O)CCCC[Si](C)(C)C: C=C(O)CCCC[Si](C)(C)C | 11.8 | 12.4 | <1